**Bond strengths, computed (isolated molecules, 298.15 K, machine-learned potential, ±1.9 kJ/mol)**

CC(CCN)Cc1ccccc1:

bond	radicals formed	bond dissociation enthalpy (kJ/mol)
C-C	methyl radical, [CH3] + NCC[CH]Cc1ccccc1	369.0
C-C	C[CH]Cc1ccccc1 + [CH2]CN	369.6
C-C	[CH2]C(C)Cc1ccccc1 + [CH2]N	342.3
C-N	[CH2]CC(C)Cc1ccccc1 + amino radical, [NH2]	355.8
C-C	C[CH]CCN + benzyl radical, [CH2]c1ccccc1	317.2
C-C	[CH2]C(C)CCN + phenyl radical, [c]1ccccc1	432.6
C-H	[CH2]C(CCN)Cc1ccccc1 + hydrogen atom, [H]	425.5
C-H	C[C](CCN)Cc1ccccc1 + hydrogen atom, [H]	404.5
C-H	CC([CH]CN)Cc1ccccc1 + hydrogen atom, [H]	415.8
C-H	CC(C[CH]N)Cc1ccccc1 + hydrogen atom, [H]	381.7
N-H	CC(CC[NH])Cc1ccccc1 + hydrogen atom, [H]	416.3
C-H	CC([CH]c1ccccc1)CCN + hydrogen atom, [H]	366.7
C-H	CC(CCN)Cc1[c]cccc1 + hydrogen atom, [H]	470.5
C-H	CC(CCN)Cc1c[c]ccc1 + hydrogen atom, [H]	470.1
C-H	CC(CCN)Cc1cc[c]cc1 + hydrogen atom, [H]	471.9

isopropylacetylene, C#CC(C)C:

bond	radicals formed	bond dissociation enthalpy (kJ/mol)
C-C	[C]#C + isopropyl radical, C[CH]C	515.9
C-C	C#C[CH]C + methyl radical, [CH3]	326.0
C-H	[C]#CC(C)C + hydrogen atom, [H]	556.7
C-H	C#C[C](C)C + hydrogen atom, [H]	361.9
C-H	C#CC([CH2])C + hydrogen atom, [H]	429.9

CCCC(C)(C)C=O:

bond	radicals formed	bond dissociation enthalpy (kJ/mol)
C-C	methyl radical, [CH3] + [CH2]CC(C)(C)C=O	373.0
C-C	ethyl radical, [CH2]C + [CH2]C(C)(C)C=O	368.8
C-C	[CH2]CC + C[C](C)C=O	314.9
C-C	CCC[C](C)C=O + methyl radical, [CH3]	319.3
C-C	CCC[C](C)C + formyl radical, [CH]=O	339.8
C-H	[CH2]CCC(C)(C)C=O + hydrogen atom, [H]	425.0
C-H	C[CH]CC(C)(C)C=O + hydrogen atom, [H]	411.4
C-H	CC[CH]C(C)(C)C=O + hydrogen atom, [H]	410.4
C-H	[CH2]C(C)(C=O)CCC + hydrogen atom, [H]	425.5
C-H	CCCC(C)(C)[C]=O + hydrogen atom, [H]	372.5

Oc1ccc(Cl)[nH]1:

bond	radicals formed	bond dissociation enthalpy (kJ/mol)
C-O	hydroxyl radical, [OH] + Clc1cc[c][nH]1	482.9
C-Cl	Oc1cc[c][nH]1 + chlorine atom, [Cl]	425.6
O-H	[O]c1ccc(Cl)[nH]1 + hydrogen atom, [H]	279.4
C-H	Oc1[c]cc(Cl)[nH]1 + hydrogen atom, [H]	503.6
C-H	Oc1c[c]c(Cl)[nH]1 + hydrogen atom, [H]	504.5
N-H	OC1=CC=C(Cl)[N]1 + hydrogen atom, [H]	316.3